**Calculated electron affinities of radicals (gas phase, 298.15 K, ±0.5 kcal/mol)**

radical: anion | electron affinity (kcal/mol)
[CH2]C(=O)OC(C)(C)C: [CH2-]C(=O)OC(C)(C)C | 39.6